**Bond dissociation enthalpies, computed (gas phase, 298.15 K, ±2 kJ/mol)**

O=C1CC(O)CN1Br:

bond: radicals formed; bond dissociation enthalpy (kJ/mol)
Br-N: O=C1CC(O)C[N]1 + bromine atom ([Br]); 228
C-O: O=C1C[CH]CN1Br + hydroxyl radical ([OH]); 394
C-H: O=C1CC(O)[CH]N1Br + hydrogen atom ([H]); 395
C-H: O=C1C[C](O)CN1Br + hydrogen atom ([H]); 400
C-H: O=C1[CH]C(O)CN1Br + hydrogen atom ([H]); 405
O-H: [O]C1CC(=O)N(Br)C1 + hydrogen atom ([H]); 447

CC(C)N=CC=CC=O:

C-C: methyl radical ([CH3]) + C[CH]N=CC=CC=O; 284
C-H: C[C](C)N=CC=CC=O + hydrogen atom ([H]); 319
C-N: isopropyl radical (C[CH]C) + [N]=CC=CC=O; 329
C-H: CC(C)N=CC=C[C]=O + hydrogen atom ([H]); 380
C-C: [CH]=CC=NC(C)C + formyl radical ([CH]=O); 409
C-H: CC(C)N=[C]C=CC=O + hydrogen atom ([H]); 413
C-H: [CH2]C(C)N=CC=CC=O + hydrogen atom ([H]); 430
C-C: [CH]=NC(C)C + [CH]=CC=O; 441
C-H: CC(C)N=C[C]=CC=O + hydrogen atom ([H]); 448
C-H: CC(C)N=CC=[C]C=O + hydrogen atom ([H]); 474

CC(=O)Oc1cccc2ccc(C(C)(C)C)cc12:

C-O: acetyl radical (C[C]=O) + CC(C)(C)c1ccc2cccc([O])c2c1; 292
C-C: C[C](C)c1ccc2cccc(OC(C)=O)c2c1 + methyl radical ([CH3]); 316
C-C: methyl radical ([CH3]) + CC(C)(C)c1ccc2cccc(O[C]=O)c2c1; 391
C-H: [CH2]C(=O)Oc1cccc2ccc(C(C)(C)C)cc12 + hydrogen atom ([H]); 412
C-C: CC(=O)Oc1cccc2cc[c]cc12 + tert-butyl radical (C[C](C)C); 416
C-O: CC([O])=O + CC(C)(C)c1ccc2ccc[c]c2c1; 420
C-H: [CH2]C(C)(C)c1ccc2cccc(OC(C)=O)c2c1 + hydrogen atom ([H]); 428
C-H: CC(=O)Oc1cccc2c[c]c(C(C)(C)C)cc12 + hydrogen atom ([H]); 466
C-H: CC(=O)Oc1cccc2ccc(C(C)(C)C)[c]c12 + hydrogen atom ([H]); 467
C-H: CC(=O)Oc1cccc2[c]cc(C(C)(C)C)cc12 + hydrogen atom ([H]); 472
C-H: CC(=O)Oc1c[c]cc2ccc(C(C)(C)C)cc12 + hydrogen atom ([H]); 473
C-H: CC(=O)Oc1cc[c]c2ccc(C(C)(C)C)cc12 + hydrogen atom ([H]); 475
C-H: CC(=O)Oc1[c]ccc2ccc(C(C)(C)C)cc12 + hydrogen atom ([H]); 476

CS(=O)CCN=O:

C-N: [CH2]CS(C)=O + [N]=O; 158
C-S: C[S]=O + [CH2]CN=O; 219
C-S: methyl radical ([CH3]) + O=NCC[S]=O; 228
C-C: [CH2]S(C)=O + [CH2]N=O; 249
C-H: CS(=O)C[CH]N=O + hydrogen atom ([H]); 287
C-H: CS(=O)[CH]CN=O + hydrogen atom ([H]); 407
C-H: [CH2]S(=O)CCN=O + hydrogen atom ([H]); 423

CCN(C)C=CCF:

C-N: CC[N]C=CCF + methyl radical ([CH3]); 289
C-N: ethyl radical ([CH2]C) + C[N]C=CCF; 292
C-C: methyl radical ([CH3]) + [CH2]N(C)C=CCF; 338
C-H: CCN(C)C=C[CH]F + hydrogen atom ([H]); 354
C-H: C[CH]N(C)C=CCF + hydrogen atom ([H]); 379
C-H: [CH2]N(C=CCF)CC + hydrogen atom ([H]); 382
C-N: CC[N]C + [CH]=CCF; 407
C-F: [CH2]C=CN(C)CC + fluorine atom ([F]); 407
C-H: [CH2]CN(C)C=CCF + hydrogen atom ([H]); 426
C-C: [CH]=CN(C)CC + [CH2]F; 438
C-H: CCN(C)[C]=CCF + hydrogen atom ([H]); 448
C-H: CCN(C)C=[C]CF + hydrogen atom ([H]); 467

CCCc1cccc(Br)c1:

C-C: ethyl radical ([CH2]C) + [CH2]c1cccc(Br)c1; 323
C-Br: CCCc1c[c]ccc1 + bromine atom ([Br]); 344
C-H: CC[CH]c1cccc(Br)c1 + hydrogen atom ([H]); 369
C-C: methyl radical ([CH3]) + [CH2]Cc1cccc(Br)c1; 377
C-H: C[CH]Cc1cccc(Br)c1 + hydrogen atom ([H]); 415
C-H: [CH2]CCc1cccc(Br)c1 + hydrogen atom ([H]); 425
C-C: [CH2]CC + Brc1c[c]ccc1; 432
C-H: CCCc1c[c]cc(Br)c1 + hydrogen atom ([H]); 471
C-H: CCCc1[c]ccc(Br)c1 + hydrogen atom ([H]); 473
C-H: CCCc1[c]c(Br)ccc1 + hydrogen atom ([H]); 476
C-H: CCCc1cc[c]c(Br)c1 + hydrogen atom ([H]); 478